Bond strengths (computed, isolated molecules, 298.15 K, from a machine-learned potential, ±2 kJ/mol)

**CSCNC(=O)OCN**

{"bond": "C-S", "radicals_formed": "C[S] + [CH2]NC(=O)OCN", "bond_dissociation_enthalpy_kj_per_mol": 276.0}
{"bond": "C-S", "radicals_formed": "[CH3] + NCOC(=O)NC[S]", "bond_dissociation_enthalpy_kj_per_mol": 312.3}
{"bond": "C-O", "radicals_formed": "CSCNC([O])=O + [CH2]N", "bond_dissociation_enthalpy_kj_per_mol": 366.7}
{"bond": "C-N", "radicals_formed": "[CH2]SC + [NH]C(=O)OCN", "bond_dissociation_enthalpy_kj_per_mol": 368.2}
{"bond": "C-N", "radicals_formed": "[CH2]OC(=O)NCSC + [NH2]", "bond_dissociation_enthalpy_kj_per_mol": 378.7}
{"bond": "C-H", "radicals_formed": "CS[CH]NC(=O)OCN + [H]", "bond_dissociation_enthalpy_kj_per_mol": 385.5}
{"bond": "C-H", "radicals_formed": "[CH2]SCNC(=O)OCN + [H]", "bond_dissociation_enthalpy_kj_per_mol": 394.8}
{"bond": "C-H", "radicals_formed": "CSCNC(=O)O[CH]N + [H]", "bond_dissociation_enthalpy_kj_per_mol": 406.4}
{"bond": "C-O", "radicals_formed": "CSCN[C]=O + NC[O]", "bond_dissociation_enthalpy_kj_per_mol": 413.2}
{"bond": "C-N", "radicals_formed": "CSC[NH] + NCO[C]=O", "bond_dissociation_enthalpy_kj_per_mol": 420.6}
{"bond": "N-H", "radicals_formed": "CSCNC(=O)OC[NH] + [H]", "bond_dissociation_enthalpy_kj_per_mol": 431.4}
{"bond": "N-H", "radicals_formed": "CSC[N]C(=O)OCN + [H]", "bond_dissociation_enthalpy_kj_per_mol": 451.1}

**CSCNC(=O)OCS**

{"bond": "C-S", "radicals_formed": "C[S] + [CH2]NC(=O)OCS", "bond_dissociation_enthalpy_kj_per_mol": 285.8}
{"bond": "C-S", "radicals_formed": "[CH2]OC(=O)NCSC + [SH]", "bond_dissociation_enthalpy_kj_per_mol": 314.6}
{"bond": "C-S", "radicals_formed": "[CH3] + O=C(NC[S])OCS", "bond_dissociation_enthalpy_kj_per_mol": 316.2}
{"bond": "C-O", "radicals_formed": "CSCNC([O])=O + [CH2]S", "bond_dissociation_enthalpy_kj_per_mol": 352.9}
{"bond": "S-H", "radicals_formed": "CSCNC(=O)OC[S] + [H]", "bond_dissociation_enthalpy_kj_per_mol": 367.5}
{"bond": "C-N", "radicals_formed": "[CH2]SC + [NH]C(=O)OCS", "bond_dissociation_enthalpy_kj_per_mol": 379.1}
{"bond": "C-H", "radicals_formed": "CS[CH]NC(=O)OCS + [H]", "bond_dissociation_enthalpy_kj_per_mol": 387.4}
{"bond": "C-H", "radicals_formed": "[CH2]SCNC(=O)OCS + [H]", "bond_dissociation_enthalpy_kj_per_mol": 397.1}
{"bond": "C-H", "radicals_formed": "CSCNC(=O)O[CH]S + [H]", "bond_dissociation_enthalpy_kj_per_mol": 412.6}
{"bond": "C-O", "radicals_formed": "CSCN[C]=O + [O]CS", "bond_dissociation_enthalpy_kj_per_mol": 416.7}
{"bond": "C-N", "radicals_formed": "CSC[NH] + O=[C]OCS", "bond_dissociation_enthalpy_kj_per_mol": 432.7}
{"bond": "N-H", "radicals_formed": "CSC[N]C(=O)OCS + [H]", "bond_dissociation_enthalpy_kj_per_mol": 453.1}

**CSCOC(=O)NCF**

{"bond": "C-S", "radicals_formed": "C[S] + [CH2]OC(=O)NCF", "bond_dissociation_enthalpy_kj_per_mol": 300.1}
{"bond": "C-S", "radicals_formed": "[CH3] + O=C(NCF)OC[S]", "bond_dissociation_enthalpy_kj_per_mol": 305.2}
{"bond": "C-O", "radicals_formed": "[CH2]SC + [O]C(=O)NCF", "bond_dissociation_enthalpy_kj_per_mol": 341.7}
{"bond": "C-H", "radicals_formed": "[CH2]SCOC(=O)NCF + [H]", "bond_dissociation_enthalpy_kj_per_mol": 398.8}
{"bond": "C-H", "radicals_formed": "CS[CH]OC(=O)NCF + [H]", "bond_dissociation_enthalpy_kj_per_mol": 400.2}
{"bond": "C-O", "radicals_formed": "CSC[O] + O=[C]NCF", "bond_dissociation_enthalpy_kj_per_mol": 407.3}
{"bond": "C-H", "radicals_formed": "CSCOC(=O)N[CH]F + [H]", "bond_dissociation_enthalpy_kj_per_mol": 418.0}
{"bond": "C-N", "radicals_formed": "CSCO[C]=O + [NH]CF", "bond_dissociation_enthalpy_kj_per_mol": 421.2}
{"bond": "C-N", "radicals_formed": "CSCOC([NH])=O + [CH2]F", "bond_dissociation_enthalpy_kj_per_mol": 424.1}
{"bond": "C-F", "radicals_formed": "[CH2]NC(=O)OCSC + [F]", "bond_dissociation_enthalpy_kj_per_mol": 458.7}
{"bond": "N-H", "radicals_formed": "CSCOC(=O)[N]CF + [H]", "bond_dissociation_enthalpy_kj_per_mol": 461.7}

**CSCOC(=O)NCO**

{"bond": "C-S", "radicals_formed": "C[S] + [CH2]OC(=O)NCO", "bond_dissociation_enthalpy_kj_per_mol": 302.8}
{"bond": "C-S", "radicals_formed": "[CH3] + O=C(NCO)OC[S]", "bond_dissociation_enthalpy_kj_per_mol": 308.6}
{"bond": "C-O", "radicals_formed": "[CH2]SC + [O]C(=O)NCO", "bond_dissociation_enthalpy_kj_per_mol": 345.3}
{"bond": "C-O", "radicals_formed": "[CH2]NC(=O)OCSC + [OH]", "bond_dissociation_enthalpy_kj_per_mol": 391.2}
{"bond": "C-H", "radicals_formed": "CSCOC(=O)N[CH]O + [H]", "bond_dissociation_enthalpy_kj_per_mol": 395.2}
{"bond": "C-H", "radicals_formed": "[CH2]SCOC(=O)NCO + [H]", "bond_dissociation_enthalpy_kj_per_mol": 396.3}
{"bond": "C-H", "radicals_formed": "CS[CH]OC(=O)NCO + [H]", "bond_dissociation_enthalpy_kj_per_mol": 406.7}
{"bond": "C-O", "radicals_formed": "CSC[O] + O=[C]NCO", "bond_dissociation_enthalpy_kj_per_mol": 410.9}
{"bond": "C-N", "radicals_formed": "CSCOC([NH])=O + [CH2]O", "bond_dissociation_enthalpy_kj_per_mol": 412.9}
{"bond": "C-N", "radicals_formed": "CSCO[C]=O + [NH]CO", "bond_dissociation_enthalpy_kj_per_mol": 431.0}
{"bond": "O-H", "radicals_formed": "CSCOC(=O)NC[O] + [H]", "bond_dissociation_enthalpy_kj_per_mol": 449.8}
{"bond": "N-H", "radicals_formed": "CSCOC(=O)[N]CO + [H]", "bond_dissociation_enthalpy_kj_per_mol": 459.3}